# Calculated vibrations (gas phase, harmonic)

## N#Cc1ccc([C@@H]2C(=O)OC[C@H]2N)cc1, C11H10N2O2

Frequencies (harmonic, cm-1): 30, 54, 68, 115, 133, 176, 200, 241, 275, 282, 353, 381, 407, 450, 499, 521, 547, 558, 579, 634, 656, 701, 741, 773, 822, 841, 852, 872, 927, 938, 974, 988, 1012, 1041, 1077, 1113, 1131, 1146, 1176, 1192, 1201, 1222, 1222, 1226, 1302, 1307, 1327, 1343, 1376, 1391, 1443, 1447, 1526, 1551, 1612, 1662, 1664, 1852, 2282, 3020, 3044, 3061, 3151, 3181, 3192, 3211, 3212, 3505, 3597
Zero-point energy: 122.4 kcal/mol
Entropy at 298.15 K (vibrations below 60 cm^-1 counted as 60): 472.4 J/(mol K)
Rotational constants (GHz): 1.444, 0.321, 0.286

## CC(=O)CCOC(=O)/C=C/C(C)(C)C, C11H18O3

Frequencies (harmonic, cm-1): 25, 32, 36, 53, 95, 104, 110, 129, 149, 185, 231, 247, 260, 286, 301, 318, 343, 346, 397, 424, 449, 476, 492, 524, 602, 714, 742, 760, 790, 858, 885, 924, 947, 949, 955, 961, 964, 970, 1018, 1053, 1054, 1064, 1104, 1130, 1189, 1203, 1240, 1244, 1258, 1316, 1330, 1334, 1340, 1354, 1398, 1399, 1403, 1428, 1434, 1467, 1476, 1486, 1487, 1492, 1494, 1499, 1510, 1511, 1527, 1705, 1771, 1774, 3028, 3029, 3034, 3041, 3046, 3092, 3102, 3106, 3108, 3110, 3112, 3114, 3115, 3116, 3141, 3165, 3166, 3210
Zero-point energy: 172.1 kcal/mol
Entropy at 298.15 K (vibrations below 60 cm^-1 counted as 60): 545.6 J/(mol K)
Rotational constants (GHz): 2.036, 0.206, 0.202